**Calculated acidities (gas phase, 298.15 K, machine-learned potential, ±2 kJ/mol)**

CC1SC(C(=O)Nc2ccncn2)CC1Cl

ion formed	atom	deprotonation enthalpy (kJ/mol)
CC1SC(C(=O)[N-]c2ccncn2)CC1Cl	N	1411
CC1S[C-](C(=O)Nc2ccncn2)CC1Cl	C	1450

COCC(O)CC(=O)CCC(=O)O

ion formed	atom	deprotonation enthalpy (kJ/mol)
COCC(O)CC(=O)CCC(=O)[O-]	O	1388
COCC(O)CC(=O)[CH-]CC(=O)O	C	1401
COCC(O)CC(=O)C[CH-]C(=O)O	C	1472
COCC(O)[CH-]C(=O)CCC(=O)O	C	1473
COCC([O-])CC(=O)CCC(=O)O	O	1480

C#CCCC(O)=CC

ion formed	atom	deprotonation enthalpy (kJ/mol)
C#CCCC([O-])=CC	O	1472
[C-]#CCCC(O)=CC	C	1535